## Computed geometry and vibrations (isolated molecules, Å, at the energy minimum)

### CC(=O)[C@H]1CCCC[C@H](N)[C@](/C=N/O)(C(F)F)[C@@H]1CN, C13H23F2N3O2

43
C13H23F2N3O2
C -2.6664 0.2151 0.1884
O 2.5341 2.2163 0.6019
H 3.5958 -1.9879 1.0916
C -0.7125 1.9375 0.1761
H 1.8207 0.4491 -0.6515
C 1.1418 -1.8611 -1.7384
C -0.9905 -1.6942 -0.4591
H 1.2478 -1.7496 1.3069
H -2.7927 0.2196 -0.8930
N -0.4831 -2.9450 0.1366
H 0.4736 0.8165 -2.4750
F 0.4212 -2.6379 -2.6029
H -0.5483 2.9787 0.4664
H -1.2959 -0.8567 1.5101
H 0.0197 0.6563 1.7193
C -1.8736 -1.0339 0.6014
F 2.0483 -1.1899 -2.4970
C 1.0756 -0.0520 -0.0273
C -2.1101 1.5567 0.6540
H -2.2801 0.6605 -4.1936
H -2.6000 -1.8065 0.8679
H 1.8431 3.7097 2.5421
C -0.2341 0.0586 -2.1474
H 0.1897 3.0345 2.6330
H -2.8043 2.3374 0.3348
O -1.4421 0.8833 -3.7826
H -3.6688 0.1301 0.6115
C 1.8632 -0.9117 0.9835
C 1.2462 2.8034 2.5089
H -1.6325 -1.9030 -1.3173
H 1.5392 2.1587 3.3400
H -0.2710 -3.6153 -0.5916
H -1.2199 -3.3622 0.6906
H 3.7021 -0.6756 0.1360
H -0.6593 1.9370 -0.9096
H 2.0633 -0.2899 1.8642
N -1.3373 -0.0791 -2.7635
N 3.0956 -1.4412 0.4037
C 1.5118 2.0486 1.2295
C 0.1977 -0.8646 -1.0286
H -2.1104 1.5778 1.7494
H 1.6864 -2.5038 -1.0602
C 0.4161 1.0758 0.7908

Harmonic vibrations (cm^-1): 33, 56, 77, 81, 92, 113, 117, 132, 154, 168, 178, 185, 202, 232, 235, 245, 271, 277, 282, 293, 306, 334, 360, 372, 382, 385, 398, 401, 425, 473, 496, 504, 521, 571, 590, 619, 656, 698, 784, 813, 827, 829, 860, 903, 922, 937, 950, 959, 975, 984, 994, 1004, 1019, 1045, 1059, 1066, 1078, 1088, 1112, 1114, 1134, 1140, 1150, 1160, 1182, 1189, 1199, 1241, 1259, 1267, 1289, 1294, 1313, 1324, 1329, 1354, 1368, 1378, 1386, 1386, 1393, 1400, 1404, 1407, 1409, 1418, 1442, 1445, 1447, 1472, 1486, 1490, 1502, 1505, 1511, 1521, 1658, 1670, 1698, 1771, 2977, 3002, 3019, 3030, 3032, 3041, 3044, 3046, 3048, 3061, 3081, 3102, 3109, 3114, 3119, 3124, 3160, 3197, 3495, 3501, 3579, 3584, 3842
Zero-point energy: 231.5 kcal/mol
Entropy at 298.15 K (vibrations below 60 cm^-1 counted as 60): 616.7 J/(mol K)
Rotational constants (GHz): 0.400, 0.311, 0.256

### CC(=O)[C@H]1CCCC[C@H](N)[C@@](/C=N\O)(C(F)F)[C@H]1CN, C13H23F2N3O2

43
C13H23F2N3O2
H 2.7714 -0.0642 1.4157
C -1.3520 2.2214 1.2163
N 1.2828 3.0046 -0.0734
F 3.1277 -0.7889 -0.4070
H -1.6048 1.0441 3.0127
H -1.8119 0.7494 -3.1073
H 0.8671 -0.9573 -1.6096
C -1.6684 -1.0957 -2.0564
N 1.2144 -2.8767 -0.8093
H -1.4507 -1.6226 -2.9890
C 0.2450 -1.2796 1.8028
C -0.9712 1.0393 0.3108
H -2.6124 1.4233 -0.9723
H 0.8697 -3.4128 -1.5948
H -1.5038 0.1947 0.7525
H 1.9701 3.5680 -0.5543
H 2.4392 1.3378 -0.4255
H 0.3755 3.3965 -0.2926
C 0.5532 0.7409 0.4449
C -1.2474 2.0271 2.7099
C 1.3900 1.6093 -0.5020
H -2.7496 -1.1618 -1.9154
O -1.7476 3.2716 0.7594
H 1.1019 1.4496 -1.5432
H -0.2063 2.1182 3.0196
H 0.8472 1.1002 1.4349
C -1.5311 1.3215 -1.0918
H -1.4815 -1.6035 0.0403
N -0.1024 -2.4253 2.2616
C 0.5286 -1.5723 -0.7747
C -0.9851 -1.8285 -0.9003
H -1.1945 2.3126 -1.3988
H -0.2148 0.4024 -2.5400
H -1.8208 2.8052 3.2044
C -1.2635 0.3598 -2.2468
H 0.0401 -0.4975 2.5253
H 2.2131 -2.7712 -0.9276
C 2.4227 -0.8672 0.7662
O 0.0883 -3.5595 1.5343
F 2.7847 -2.0436 1.3313
H 0.6137 -3.3785 0.7108
C 0.9073 -0.7896 0.5111
H -1.1340 -2.9011 -1.0329

Harmonic vibrations (cm^-1): 14, 66, 75, 92, 111, 112, 124, 135, 148, 176, 190, 199, 232, 239, 255, 264, 278, 296, 316, 321, 329, 331, 355, 377, 399, 419, 438, 471, 506, 516, 536, 576, 598, 600, 622, 725, 734, 763, 783, 837, 845, 856, 867, 873, 886, 914, 952, 955, 971, 982, 990, 996, 1024, 1041, 1048, 1054, 1076, 1088, 1091, 1107, 1121, 1150, 1167, 1176, 1183, 1200, 1205, 1227, 1244, 1256, 1290, 1309, 1311, 1322, 1343, 1360, 1368, 1375, 1382, 1391, 1395, 1397, 1400, 1415, 1421, 1423, 1438, 1446, 1477, 1485, 1491, 1495, 1509, 1518, 1526, 1587, 1637, 1668, 1675, 1762, 3023, 3031, 3038, 3042, 3047, 3050, 3054, 3057, 3062, 3063, 3082, 3092, 3094, 3120, 3123, 3128, 3156, 3161, 3169, 3504, 3511, 3592, 3596
Zero-point energy: 232.3 kcal/mol
Entropy at 298.15 K (vibrations below 60 cm^-1 counted as 60): 599.5 J/(mol K)
Rotational constants (GHz): 0.461, 0.276, 0.262

### C[Si](C)(C)O/C=C/Br, C5H11BrOSi

19
C5H11BrOSi
H -0.0977 2.2871 -1.6305
H -1.5112 1.3188 -1.2294
H -0.7576 1.3686 1.7603
H 2.7730 1.2239 -0.7208
C 2.3096 0.2459 -0.5847
H 2.4245 -0.3145 -1.5126
H -0.3546 0.7316 -2.4237
H 2.8560 -0.2800 0.1983
H -1.0391 -3.5727 0.3019
O -0.0252 -1.1456 0.0232
C 0.2957 1.3081 1.4819
H -1.9950 -0.6462 0.5200
H 0.8250 0.7944 2.2851
Si 0.5230 0.4229 -0.1370
C -1.2990 -1.4616 0.3493
C -1.6901 -2.7290 0.4591
Br -3.4656 -3.1456 0.9135
H 0.6787 2.3281 1.4242
C -0.4503 1.2657 -1.4781

Harmonic vibrations (cm^-1): 21, 37, 67, 136, 156, 160, 167, 181, 202, 227, 234, 303, 321, 357, 621, 675, 696, 705, 724, 767, 777, 780, 843, 870, 876, 908, 926, 1198, 1218, 1295, 1296, 1301, 1357, 1454, 1458, 1459, 1467, 1469, 1477, 1680, 3029, 3030, 3035, 3109, 3112, 3117, 3118, 3120, 3124, 3146, 3240
Zero-point energy: 93.0 kcal/mol
Entropy at 298.15 K (vibrations below 60 cm^-1 counted as 60): 467.9 J/(mol K)
Rotational constants (GHz): 2.937, 0.359, 0.356